## Conformers (calculated, isolated molecules, atoms numbered as in the SMILES, hydrogens last, from a machine-learned potential, ±0.1 kcal/mol)

### Nc1cnc([C@H](O)c2ccccc2)cc1F

conformer	shape	ΔE (kcal/mol)
1	H17-N1-C2-C3 159°; N4-C5-C6-O7 -13°; C5-C6-O7-H21 13°; C5-C6-C8-C9 -100°; hydrogen bond O7-H···N4 1.95 Å	0.00
2	H17-N1-C2-C3 -27°; N4-C5-C6-O7 -8°; C5-C6-O7-H21 9°; C5-C6-C8-C9 -99°; hydrogen bond O7-H···N4 1.94 Å	0.07
3	H17-N1-C2-C3 -28°; N4-C5-C6-O7 35°; C5-C6-O7-H21 -31°; C5-C6-C8-C9 -54°; hydrogen bond O7-H···N4 2.08 Å	1.48

### Nc1cnc(/C=N/[C@H]2C[C@H](C(F)(F)F)N2)cn1

conformer	shape	ΔE (kcal/mol)
1	H18-N1-C2-C3 -26°; N4-C5-C6-N7 -180°; C6-N7-C8-C9 -112°; C9-C10-C11-F12 -166°	0.00
2	H18-N1-C2-C3 23°; N4-C5-C6-N7 -180°; C6-N7-C8-C9 131°; C9-C10-C11-F12 -47°	0.64
3	H18-N1-C2-C3 25°; N4-C5-C6-N7 179°; C6-N7-C8-C9 127°; C9-C10-C11-F12 75°	2.29
4	H18-N1-C2-C3 24°; N4-C5-C6-N7 1°; C6-N7-C8-C9 -112°; C9-C10-C11-F12 74°	3.29
5	H18-N1-C2-C3 23°; N4-C5-C6-N7 0°; C6-N7-C8-C9 133°; C9-C10-C11-F12 -168°	3.91